Computed conformers of NNc1ccnc(Cl)c1CCO (isolated molecules, atoms numbered as in the SMILES, hydrogens last, from a machine-learned potential, ±0.1 kcal/mol)

conformer: shape | energy above the lowest (kcal/mol)
1: H13-N1-N2-C3 146°; N1-N2-C3-C4 -12°; C7-C9-C10-C11 92°; C9-C10-C11-O12 68°; C10-C11-O12-H22 -173°; hydrogen bond N2-H···O12 2.05 Å | 0.00
2: H13-N1-N2-C3 39°; N1-N2-C3-C4 13°; C7-C9-C10-C11 -92°; C9-C10-C11-O12 -68°; C10-C11-O12-H22 174°; hydrogen bond N2-H···O12 2.06 Å | 0.03
3: H13-N1-N2-C3 78°; N1-N2-C3-C4 -11°; C7-C9-C10-C11 91°; C9-C10-C11-O12 61°; C10-C11-O12-H22 -92°; hydrogen bond N2-H···O12 2.19 Å | 0.70
4: H13-N1-N2-C3 102°; N1-N2-C3-C4 23°; C7-C9-C10-C11 93°; C9-C10-C11-O12 66°; C10-C11-O12-H22 -72° | 2.42